## Calculated geometry (isolated molecules, Å, at the energy minimum)

14
C6H5NOS
S -2.265 -1.864 -1.181
C 0.085 0.947 0.165
H 2.062 0.901 0.972
N -0.975 0.314 -0.356
C 1.255 0.315 0.559
C 1.330 -1.064 0.398
H -3.002 -0.759 -1.327
C -0.887 -1.004 -0.501
C 0.248 -1.739 -0.139
H 2.219 -1.606 0.688
H 0.269 -2.810 -0.280
O 0.779 3.144 0.757
H -1.044 2.804 -0.054
C -0.074 2.421 0.300
SMILES: O=Cc1cccc(S)n1

26
C9H14O3
H -2.904 1.014 3.368
C 1.750 0.326 -0.469
H -0.138 -1.963 1.329
C 1.504 -0.849 0.471
H 1.396 1.246 0.001
C -0.732 -1.247 -0.613
C -1.599 -0.100 2.119
O 0.463 1.986 -3.223
C 0.023 -1.091 0.698
H -0.392 -2.176 -1.079
H 1.927 -1.760 0.039
H -1.794 -1.366 -0.405
C 1.004 0.126 -1.793
O -0.464 0.069 1.414
H -1.200 1.529 3.432
C -2.004 1.179 2.788
H 2.374 1.470 -2.894
O -2.194 -1.145 2.192
H 2.820 0.443 -0.649
H 1.426 -0.764 -2.280
H -0.998 -0.235 -2.505
H 1.995 -0.683 1.429
H -0.898 0.841 -1.133
C 1.298 1.281 -2.712
H -2.179 1.944 2.034
C -0.485 -0.075 -1.558
SMILES: CC(=O)O[C@@H]1CC[C@H](C=O)CC1